Computed positions (pm) and forces (nN, ±0.014), one bond to hydrogen stretched or pressed. Atoms in the order of the SMILES, hydrogens last

| molecule | bond | relaxed length (pm) | length (pm) | force on H, away from its neighbour (nN) | energy above the relaxed shape (zJ) |
| --- | --- | --- | --- | --- | --- |
| C=C(/C=C\C(N)=O)CC | C9–H19 | 108.8 | 119.6 | -4.249 | 25 |
| C=C[C@H](S)S/C=C\SC | C1–H11 | 107.9 | 95.0 | 10.839 | 62 |
| CC(=O)CO/C=C\CCO | C4–H15 | 109.1 | 120.0 | -4.172 | 25 |
| O=C(O)C[C@H](O)/C=C/C(=O)B(O)O | C4–H16 | 109.2 | 100.5 | 5.892 | 24 |

## C=C(/C=C\C(N)=O)CC

20
positions, forces
C -56.2 -62.6 151.1 0.015 0.046 -0.034
C -36.1 33.0 59.8 -0.040 -0.058 0.041
C 86.0 117.1 62.4 -0.006 0.004 -0.006
C 208.0 90.0 14.2 -0.043 0.010 0.011
C 257.1 -30.2 -58.8 0.041 -0.038 -0.007
N 173.1 -136.1 -74.0 -0.032 -0.022 0.015
O 369.2 -29.4 -106.7 -0.012 0.016 -0.003
C -134.6 69.1 -48.3 -0.060 0.074 -0.168
C -264.5 -9.6 -47.5 -2.195 1.163 -2.826
H 17.8 -82.9 227.3 0.015 0.002 0.012
H -146.9 -121.1 152.7 -0.033 -0.021 0.006
H 71.7 215.6 106.0 0.011 0.001 -0.002
H 285.2 165.1 22.9 0.014 0.000 0.000
H 212.8 -218.2 -116.1 0.000 0.021 0.016
H 90.6 -144.7 -17.5 0.027 0.006 -0.032
H -155.6 176.2 -40.1 0.007 -0.018 0.003
H -83.7 57.0 -144.4 -0.015 0.002 0.029
H -246.3 -116.3 -59.7 -0.083 0.035 -0.140
H -335.1 26.0 -137.3 2.490 -1.278 3.197
H -318.8 4.9 45.8 -0.103 0.052 -0.112

## C=C[C@H](S)S/C=C\SC

19
positions, forces
C -108.6 62.3 197.3 8.968 -3.680 -4.063
C -7.5 143.8 167.6 0.156 -0.156 -0.086
C 120.3 95.2 108.7 -0.005 0.019 0.010
S 266.3 145.9 202.9 -0.008 0.001 -0.002
S 144.6 156.3 -62.3 0.018 0.012 0.011
C -4.7 107.0 -141.0 -0.029 0.017 -0.019
C -41.0 -20.7 -159.5 -0.010 -0.013 -0.003
S 53.4 -158.1 -110.0 -0.005 -0.007 -0.003
C -52.8 -290.3 -171.4 0.015 0.034 -0.079
H -100.9 -44.3 180.2 0.145 0.006 -0.051
H -189.6 95.6 234.1 -9.241 3.803 4.198
H -15.3 250.9 183.0 -0.021 -0.023 0.006
H 123.3 -13.7 109.0 -0.003 0.028 -0.001
H 246.5 277.6 188.3 0.007 -0.001 -0.001
H -69.9 185.9 -175.9 0.015 -0.015 0.004
H -135.8 -43.3 -206.9 0.005 0.006 -0.002
H -149.8 -287.7 -122.6 -0.034 -0.003 0.015
H -64.4 -283.1 -279.4 0.010 -0.009 0.057
H -3.2 -383.8 -147.2 0.015 -0.019 0.006

## CC(=O)CO/C=C\CCO

22
positions, forces
C -80.2 91.0 -316.6 -0.027 0.032 0.000
C -20.4 38.3 -189.0 0.214 0.013 -0.146
O -64.7 -58.2 -131.4 -0.014 -0.028 0.050
C 100.2 114.9 -136.8 2.773 -0.461 -2.383
O 147.4 67.3 -14.2 0.037 -0.020 -0.208
C 76.5 113.7 94.3 0.009 0.075 -0.017
C 41.8 34.4 195.0 0.006 -0.072 0.011
C 62.6 -113.5 197.4 -0.020 0.021 -0.035
C -67.6 -188.8 221.6 -0.004 -0.013 0.047
O -168.7 -155.5 128.8 -0.002 0.013 -0.023
H -144.5 15.6 -360.8 -0.005 0.001 0.008
H -139.8 179.5 -293.5 0.002 -0.007 -0.007
H -2.9 121.0 -387.2 0.002 -0.002 0.019
H 74.6 221.5 -132.1 0.130 -0.010 -0.083
H 188.7 102.9 -216.9 -3.105 0.426 2.754
H 56.1 220.2 93.1 -0.013 0.018 0.000
H -8.2 80.9 279.0 -0.009 0.017 0.008
H 133.1 -141.1 276.2 0.011 -0.002 0.023
H 106.2 -145.2 102.6 0.004 -0.002 0.002
H -107.2 -164.3 320.3 0.009 -0.007 -0.011
H -47.3 -296.4 219.9 0.005 0.008 0.002
H -127.7 -139.1 43.3 -0.003 0.002 -0.013

## O=C(O)C[C@H](O)/C=C/C(=O)B(O)O

22
positions, forces
O 88.6 394.0 -72.2 0.024 0.017 -0.007
C -21.0 343.8 -77.9 0.030 0.044 0.143
O -133.5 416.9 -80.5 -0.025 -0.037 -0.018
C -49.1 196.4 -83.7 1.811 1.213 5.075
C 75.6 113.3 -53.5 0.048 -0.031 0.134
O 177.5 138.3 -148.3 -0.041 0.007 -0.011
C 42.2 -32.0 -61.5 -0.023 0.007 0.041
C 23.0 -110.5 45.0 0.003 -0.017 -0.070
C -14.5 -253.0 30.3 0.008 0.025 0.010
O -33.8 -304.2 -79.7 -0.004 0.007 0.005
B -31.6 -348.6 158.1 -0.003 -0.037 -0.016
O -14.1 -298.7 282.7 0.003 0.017 -0.003
O -63.8 -477.7 135.4 0.006 0.023 0.034
H -106.5 509.6 -78.9 0.017 0.023 -0.007
H -129.7 173.3 -14.1 0.050 0.028 0.101
H -82.6 175.1 -176.0 -1.956 -1.280 -5.409
H 110.2 137.5 47.5 0.026 -0.017 0.000
H 198.6 232.0 -140.8 0.023 0.020 0.000
H 30.8 -73.7 -161.0 0.006 -0.009 0.002
H 35.6 -73.0 145.8 0.003 0.013 0.014
H -26.9 -365.0 351.0 -0.001 -0.009 0.011
H -71.6 -491.6 40.3 -0.005 -0.008 -0.030